**Conformers of CS[C@H](CC1CCCC1)C[C@@H]1[C@H](O)CCCC[C@H]1Cl, calculated (gas phase, atoms numbered as in the SMILES, hydrogens last, ±0.004 eV)**

conformer: shape, relative energy (eV)
1: C1-S2-C3-C4 59°; S2-C3-C4-C5 52°; C3-C4-C5-C6 57°; S2-C3-C10-C11 -61°; C3-C10-C11-C12 88°, 0.000
2: C1-S2-C3-C4 -74°; S2-C3-C4-C5 172°; C3-C4-C5-C6 -175°; S2-C3-C10-C11 -60°; C3-C10-C11-C12 -50°, 0.145
3: C1-S2-C3-C4 42°; S2-C3-C4-C5 58°; C3-C4-C5-C6 60°; S2-C3-C10-C11 68°; C3-C10-C11-C12 -94°, 0.172
4: C1-S2-C3-C4 -66°; S2-C3-C4-C5 175°; C3-C4-C5-C6 -58°; S2-C3-C10-C11 -55°; C3-C10-C11-C12 -52°, 0.189
5: C1-S2-C3-C4 61°; S2-C3-C4-C5 71°; C3-C4-C5-C6 165°; S2-C3-C10-C11 -163°; C3-C10-C11-C12 -174°, 0.219